Calculated reaction enthalpies from bond strengths (isolated molecules, 298.15 K, bond dissociation enthalpies in kJ/mol, machine-learned potential, ±2 kJ/mol)

N#CCCCCOO + Br -> N#CCCCCBr + OO
Broken: C-O in N#CCCCCOO 302.8, Br-H in Br 364.7
Formed: C-Br in N#CCCCCBr 298.4, O-H in OO 363.8
ΔH = 667.5 - 662.2 = 5.3 kJ/mol

C=CCCOC(C)=O + BrBr -> C=CCBr + CC(=O)OCBr
Broken: C-C in C=CCCOC(C)=O 313.2, Br-Br in BrBr 192.5
Formed: C-Br in C=CCBr 234.9, C-Br in CC(=O)OCBr 276.8
ΔH = 505.7 - 511.7 = -6.0 kJ/mol

O=C(O)CCC(O)O + Cl -> OC(O)CCCl + O=CO
Broken: C-C in O=C(O)CCC(O)O 393.7, Cl-H in Cl 431.1
Formed: C-Cl in OC(O)CCCl 354.1, C-H in O=CO 411.6
ΔH = 824.8 - 765.7 = 59.1 kJ/mol

NCCN=CC[N+](=O)[O-] + O -> O=[N+]([O-])CC=NCO + CN
Broken: C-C in NCCN=CC[N+](=O)[O-] 300.1, O-H in O 496.4
Formed: C-O in O=[N+]([O-])CC=NCO 357.4, C-H in CN 387.8
ΔH = 796.5 - 745.2 = 51.3 kJ/mol

CP(C)CC=NO + F -> CP(C)CF + C=NO
Broken: C-C in CP(C)CC=NO 389.0, F-H in F 570.3
Formed: C-F in CP(C)CF 440.5, C-H in C=NO 440.4
ΔH = 959.3 - 880.9 = 78.4 kJ/mol

CC(C)c1coc(F)n1 + S -> CC(C)S + Fc1ncco1
Broken: C-C in CC(C)c1coc(F)n1 463.0, S-H in S 380.5
Formed: C-S in CC(C)S 308.3, C-H in Fc1ncco1 501.0
ΔH = 843.5 - 809.3 = 34.2 kJ/mol

O=C1CC(Cl)CN1 + ClCl -> Cl + O=C1CC(Cl)(Cl)CN1
Broken: H-C in O=C1CC(Cl)CN1 401.2, Cl-Cl in ClCl 242.0
Formed: H-Cl in Cl 431.1, C-Cl in O=C1CC(Cl)(Cl)CN1 324.0
ΔH = 643.2 - 755.1 = -111.9 kJ/mol